# Conformers, calculated (isolated molecules, atoms numbered as in the SMILES, hydrogens last, from a machine-learned potential, ±0.004 eV)

## CC(=O)c1nc(C=O)cs1

conformer: shape, ΔE (eV)
- 1: C1-C2-C4-N5 0°; N5-C6-C7-O8 -180°, 0.000
- 2: C1-C2-C4-N5 0°; N5-C6-C7-O8 0°, 0.105
- 3: C1-C2-C4-N5 179°; N5-C6-C7-O8 -180°, 0.229

## CC(=O)c1nc(CN)cs1

- 1: C1-C2-C4-N5 1°; N5-C6-C7-N8 -59°; C6-C7-N8-H16 -59°, 0.000
- 2: C1-C2-C4-N5 0°; N5-C6-C7-N8 -59°; C6-C7-N8-H16 56°, 0.034
- 3: C1-C2-C4-N5 0°; N5-C6-C7-N8 -73°; C6-C7-N8-H16 176°, 0.092
- 4: C1-C2-C4-N5 174°; N5-C6-C7-N8 55°; C6-C7-N8-H16 60°, 0.209
- 5: C1-C2-C4-N5 -178°; N5-C6-C7-N8 59°; C6-C7-N8-H16 -172°, 0.238

## CC(=O)c1nc(S)cs1

- 1: C1-C2-C4-N5 -1°; N5-C6-S7-H13 3°, 0.000
- 2: C1-C2-C4-N5 0°; N5-C6-S7-H13 -180°, 0.018
- 3: C1-C2-C4-N5 180°; N5-C6-S7-H13 1°, 0.209
- 4: C1-C2-C4-N5 -180°; N5-C6-S7-H13 -180°, 0.246

## CC(=O)c1nc([N+](=O)[O-])cs1

- 1: C1-C2-C4-N5 0°; N5-C6-N7-O8 -179°, 0.000
- 2: C1-C2-C4-N5 -179°; N5-C6-N7-O8 179°, 0.267